Calculated reaction energies (gas phase, 298.15 K, ±3 kJ/mol)

| reaction | type | heat of reaction (kJ/mol) |
| --- | --- | --- |
| CC(=O)Oc1ccnc(F)c1 + methane (C) → ethane (CC) + O=COc1ccnc(F)c1 | exchange of groups with methane | 45 |
| CC(=O)NN1CCCCC1 + chlorine (ClCl) → CC(=O)NN1CCCCC1Cl + hydrogen chloride (Cl) | chlorination of a saturated carbon | -148 |
| N#Cc1ccncc1N + water (O) → NC(=O)c1ccncc1N | addition of water to the C≡N bond | -82 |
| C#CCNC(=O)C(N)C(C)(C)C + water (O) → aminomethylacetylene (C#CCN) + CC(C)(C)C(N)C(=O)O | hydrolysis of the C(=O)-N bond | 26 |
| OCC=CC(O)C1CC1 + 1,3-butadiene (C=CC=C) → OCC1CC=CCC1C(O)C1CC1 | Diels-Alder reaction with 1,3-butadiene | -166 |
| CC(C)(C)CC(N)CC(N)=O + methane (C) → CC(C)(C)CCN + CCC(N)=O | exchange of groups with methane | 29 |
| CN(CC(F)(F)F)C(=O)CCO + methane (C) → CCC(=O)N(C)CC(F)(F)F + methanol (CO) | exchange of groups with methane | 35 |
| C=C=CP(C)C + hydrogen ([H][H]) → C=CCP(C)C | hydrogenation of the C=C bond | -159 |